Reaction enthalpies from bond strengths (computed, isolated molecules, 298.15 K, bond dissociation enthalpies in kJ/mol, ±2 kJ/mol)

COc1ccc(C)cc1 + ClCl → COc1ccc(Cl)cc1 + CCl: ΔH -82 kJ/mol
  broken: C-C in COc1ccc(C)cc1 434, Cl-Cl in ClCl 242
  formed: C-Cl in COc1ccc(Cl)cc1 408, C-Cl in CCl 350